Geometry, computed (isolated molecules, Å, at the energy minimum)

37
C13H22O2
H -1.514 -2.363 -3.162
H 1.268 0.588 -0.447
C 0.699 -2.161 -0.609
C 1.019 -1.264 1.701
C 0.004 2.188 0.197
C 0.816 -2.526 0.863
H -0.450 -0.714 -1.721
H -2.683 -1.819 -1.246
H 3.184 2.835 0.183
C -0.598 -1.379 -0.863
H 1.333 3.031 -1.274
C 2.227 2.846 0.708
H 2.300 3.536 1.548
H -0.092 -3.048 1.179
H -1.676 -1.185 0.974
H 0.742 4.236 -0.125
H 0.829 -1.484 2.752
H -0.291 0.396 2.134
C -1.119 1.793 -0.737
H -1.781 2.634 -0.948
O 1.962 1.540 1.246
O -1.503 -3.016 -2.460
H 2.062 -0.951 1.637
H -1.789 -3.126 -0.475
C 1.057 3.199 -0.231
H -2.697 0.311 -0.760
C 0.883 0.993 0.502
H 1.641 -3.218 1.027
C -1.914 0.657 -0.082
C 0.130 -0.087 1.248
H 1.570 -1.565 -0.893
H -0.701 1.472 -1.695
H -2.423 1.060 0.798
H 0.703 -3.045 -1.247
C -1.722 -2.342 -1.230
H -0.426 2.512 1.153
C -1.046 -0.537 0.354
SMILES: OC[C@@H]1CCC[C@@H]2[C@H]1CC[C@@H]1CCO[C@H]12

26
C9H16O
H 1.898 -0.137 0.288
H 1.433 -1.061 2.571
H -1.117 -2.513 -0.588
O -1.194 0.844 -2.892
C -0.038 0.657 -0.085
C -1.573 -0.138 -1.939
H -0.910 0.946 0.517
H 0.201 2.867 -0.600
H 0.709 2.240 1.791
H -2.447 0.198 -1.367
C 1.361 1.789 1.043
C 0.637 -0.755 1.889
C -0.876 -1.612 -0.020
H 2.386 2.111 1.209
H -0.864 1.606 -2.411
H 0.414 -0.815 -1.573
C 0.163 -1.961 1.059
H -1.803 -1.297 0.472
H 1.514 1.793 -1.145
C 1.078 0.280 0.884
H 1.037 -2.404 0.573
H -1.872 -1.011 -2.517
C 0.753 1.954 -0.381
H -0.186 -0.364 2.494
H -0.253 -2.730 1.712
C -0.450 -0.489 -0.983
SMILES: OC[C@@H]1CCC[C@@H]2CC[C@H]21

26
C9H16O
H 2.408 0.005 2.261
C -1.000 1.569 -1.471
H 2.239 -0.302 0.523
C -0.200 0.730 0.724
C -0.875 -0.922 -1.066
C 0.309 -0.477 1.556
C -0.033 -2.019 -0.424
C 1.739 0.093 1.407
H -0.580 2.531 -1.158
H 0.755 0.435 -1.181
H -1.895 -0.957 -0.664
C -0.263 0.443 -0.777
H -1.355 2.101 -3.313
H 0.643 -2.601 1.553
H -0.405 -3.005 -0.705
H -1.145 1.168 1.055
H 0.989 -1.948 -0.807
H 0.969 2.041 2.044
O -0.870 1.401 -2.877
C -0.039 -1.880 1.095
H -1.042 -2.126 1.455
H -0.002 -0.340 2.594
H -0.947 -1.067 -2.144
C 1.097 1.472 1.125
H -2.055 1.546 -1.175
H 1.559 2.107 0.370
SMILES: OC[C@@H]1CCC[C@H]2CC[C@H]21

31
C10H19NO
C 1.849 0.970 -0.325
C 2.275 -0.469 -0.597
C 0.579 2.459 1.295
H 1.495 2.960 1.626
H 2.725 1.598 -0.142
H -3.012 -2.158 -0.896
H 2.857 -0.835 0.255
H 1.452 0.605 1.735
H 2.929 -0.512 -1.469
C -0.319 0.145 0.675
C 0.912 1.032 0.879
C -1.141 -2.170 0.183
H 1.375 -2.402 -0.953
H -0.116 2.449 2.134
H 0.528 3.282 -0.469
C -2.396 -0.130 -0.518
C 0.102 -1.302 0.385
H -1.674 -2.245 1.136
O -0.060 3.239 0.288
C 1.060 -1.367 -0.804
H 0.538 -1.051 -1.708
H 1.337 1.357 -1.210
H -1.636 -1.620 -1.850
H 0.637 -1.667 1.269
H -0.889 0.141 1.623
H -1.337 1.610 -0.300
C -2.088 -1.579 -0.858
H -0.846 -3.184 -0.096
H -3.016 0.322 -1.292
H -2.966 -0.100 0.425
N -1.153 0.623 -0.423
SMILES: OC[C@@H]1CCC[C@@H]2CCCN[C@@H]21

31
C10H19NO
H 0.676 -1.231 3.365
H -0.101 -1.054 -3.085
H -1.668 -2.541 -1.898
H -1.748 -0.542 -3.425
C 1.542 1.921 0.892
C -1.494 -1.532 -1.525
H -0.242 1.404 -2.851
C -0.665 0.762 -2.076
H 0.302 -2.024 -0.715
H 2.509 1.539 0.551
C 0.969 0.978 1.943
H -1.222 0.127 0.511
H 0.047 1.411 2.345
H -1.586 1.246 -1.734
H -2.447 -1.161 -1.139
C 0.654 -0.408 1.381
C 0.043 -1.274 2.478
C 0.298 0.668 -0.896
H 1.243 0.233 -1.252
H -0.343 2.492 0.030
C 0.598 2.035 -0.296
H 1.726 2.903 1.329
C -0.264 -0.286 0.164
N -0.570 -1.613 -0.392
H 1.016 2.690 -1.064
O -0.080 -2.638 2.135
C -0.997 -0.615 -2.636
H -0.933 -0.850 2.753
H 1.591 -0.881 1.059
H 1.660 0.878 2.782
H -0.513 -2.639 1.267
SMILES: OC[C@@H]1CCC[C@@H]2CCCN[C@H]21

31
C10H19NO
H 1.368 2.857 -1.082
H -1.312 0.181 0.542
C 0.674 -0.372 -0.025
C -1.032 -2.554 0.822
H 1.737 1.148 2.124
C 1.228 1.726 1.356
H -2.457 -1.711 -0.577
H -0.656 -0.013 -2.424
H -0.725 2.457 -2.386
H -1.360 -3.590 0.705
H -1.068 2.447 -0.675
H 1.123 -0.916 -0.868
O -0.099 1.906 1.843
C -1.377 -1.735 -0.416
H -2.190 0.526 -1.759
H 1.436 1.420 -2.080
H -0.550 2.526 1.269
H 1.001 -3.017 0.284
C 0.960 1.849 -1.193
C -0.834 -0.313 -0.309
C -1.115 0.495 -1.568
H 0.714 -3.025 2.017
C 0.469 -2.505 1.091
H -1.562 -2.145 1.688
H 0.573 -0.687 1.970
H 1.740 2.691 1.282
H -0.936 -2.212 -1.299
C 1.359 1.000 0.020
H 2.434 0.808 -0.058
N 1.000 -1.146 1.172
C -0.543 1.902 -1.464
SMILES: OC[C@@H]1CCC[C@H]2CCCN[C@@H]21